**Geometry, computed (gas phase, Å, at the energy minimum)**

26
C8H11F3O3S
C 1.8393 1.6323 1.6860
C 0.1646 0.0110 0.7387
S -1.6742 -1.7846 -0.2339
H -2.2233 -1.2137 2.0016
O -2.4624 -1.9682 -1.4178
H 0.8383 -1.4343 -1.5212
H -3.4447 -2.2100 1.1718
H -1.3909 0.4809 -0.7000
C 1.8745 1.0457 -0.7812
O -0.8128 -2.8331 0.2298
F 1.0234 1.8347 2.7378
H -0.4623 0.1996 1.6087
C -0.6755 -0.3198 -0.4886
H 0.8080 -0.8396 0.9691
H 0.4287 1.5044 -2.2662
C 0.2020 -0.5683 -1.7144
H -3.3416 -0.4707 0.8020
H 0.3615 2.1056 0.2748
O 3.0756 1.1518 -0.7854
H 1.7590 0.4777 -2.8207
C -2.7768 -1.3566 1.0789
F 2.5170 2.7618 1.4993
C 1.0707 0.6597 -1.9993
F 2.6981 0.6787 2.0384
C 1.0226 1.2559 0.4689
H -0.4187 -0.8008 -2.5772

Structure: CS(=O)(=O)[C@@H]1CCC(=O)[C@H](C(F)(F)F)C1

18
C8H7NO2
C -0.6536 -2.6312 2.6916
O -0.4643 0.3116 0.4331
N 0.4448 -0.2953 -0.4633
C 1.1639 3.1453 -3.6809
H -0.4371 -2.3863 0.6086
H -1.3393 -3.8464 4.4750
H 1.4115 0.1356 -2.1391
H 1.5600 3.6379 -4.5336
O -1.5921 -0.0362 2.2818
C -0.8249 -0.4889 1.4915
H 0.8825 -1.7582 1.5406
C -1.0143 -3.2816 3.6373
C 0.7195 0.5212 -1.4023
H 0.3896 2.4717 -0.6306
C 0.1689 1.9118 -1.5407
C 0.7059 2.5997 -2.7102
C -0.2014 -1.8678 1.5372
H -0.9197 1.8573 -1.5960

Structure: C#CC/C=N\OC(=O)CC#C

23
C8H11NO2Si
H -2.4901 1.8409 -0.1760
H 0.7442 -1.1230 1.7138
H -1.1813 3.8568 -0.3634
H -0.9159 2.5980 3.1867
H 0.5432 -0.3325 -2.4832
O -0.9549 2.5655 2.2255
H -0.2520 -2.6358 -2.8877
C 0.0846 1.7843 1.8313
N 0.0979 1.6801 0.4751
H 1.4704 1.2918 -1.0440
H 1.9899 0.8466 0.5842
C 0.5195 -1.4592 0.7101
H -0.5576 -4.1901 -0.9863
C -0.0401 -2.3091 -1.8794
Si -1.1687 2.3936 -0.5060
C -0.2113 -3.1813 -0.8120
H -0.7985 2.0278 -1.8839
O 0.8569 1.2819 2.6141
C 0.0701 -2.7535 0.4830
C 0.4085 -1.0113 -1.6505
C 0.6899 -0.5759 -0.3583
H -0.0554 -3.4319 1.3151
C 1.1508 0.8362 -0.1081

Structure: O=C(O)N([SiH3])Cc1ccccc1

37
C11H15F2N3O5S
H -1.2362 -0.5064 -3.0467
H 0.3180 3.1280 1.4327
H -3.3190 -0.0854 -2.1638
C 0.3618 1.0601 1.8983
S -1.9657 2.4914 1.7062
C 2.0760 -1.3186 -1.0086
C 2.2965 -0.2549 0.9876
H 3.2764 -3.0974 -1.2209
N 1.7272 -0.3051 -0.2171
F 2.2903 0.6597 3.1406
N 3.5828 -2.2168 0.6171
H -1.9772 2.1857 -1.2089
C 3.2212 -1.2008 1.4072
C -0.2298 2.2244 1.6682
H -2.4071 0.3089 0.9724
H -0.1553 0.5596 -1.1464
H 3.6738 -1.1461 2.3857
C -0.7976 -1.9259 -1.4838
H 2.0677 -1.8510 -3.0813
O -2.8964 -0.9106 -1.9064
H 1.0773 -0.4425 -2.6732
H -2.4218 0.4447 2.7856
C -2.7000 0.8993 1.8392
C 1.3868 -1.4370 -2.3404
O 0.2953 -2.3368 -2.2913
H -0.1949 0.1604 2.1217
O -1.6400 1.6094 -1.9109
C 3.0032 -2.2715 -0.5772
O -2.3205 3.0359 0.4208
H -3.7700 1.0973 1.8251
C -1.5127 -0.6809 -1.9989
H -1.5033 -2.7504 -1.5140
O -2.2609 3.2530 2.8795
C 1.8534 0.8915 1.8704
N -1.1680 0.4658 -1.1816
F 2.4552 2.0345 1.4589
H -0.4862 -1.7716 -0.4457

Structure: CS(=O)(=O)/C=C/C(F)(F)c1cncc(COC[C@@H](O)NO)n1

44
C15H21F2NOS4
C 0.1762 0.9465 2.0698
C 0.4325 0.1917 3.3736
H -2.7256 -2.8429 -5.7924
H -0.7714 0.5802 1.6635
C 1.0366 1.4843 -0.3174
H -1.9722 -4.3725 -2.9488
H 0.4636 -0.8789 3.1765
C 2.6690 1.0770 1.5580
H -1.7992 3.9186 1.3539
C 1.2761 0.7344 1.0089
S 0.0547 -1.2941 -2.1162
H 4.0588 0.6554 3.1450
C -1.6738 -3.1211 -1.1244
H -0.9074 -0.6743 0.0032
H -1.6424 2.3017 0.7016
C -1.2539 -3.7960 -2.3855
H -0.8050 3.6657 -1.0369
C 1.1156 3.0181 -0.3031
S 1.3763 -1.0727 0.6028
F -0.0110 -4.3270 -2.4495
H 1.8107 3.3562 0.4629
C -2.5186 -1.6663 -3.0932
H -0.3737 0.3977 4.0755
O -2.2798 -2.8375 -4.9424
H 1.7908 1.1032 -1.0086
C -0.1457 -1.3947 -0.2958
H 1.5348 3.3413 -1.2572
H 3.1159 -0.7493 2.6585
H 3.4014 0.8853 0.7696
H 2.6849 2.1436 1.7810
H -0.0276 4.7887 0.0619
H -1.0776 -2.9062 0.9434
S 1.9590 0.6824 4.1988
C 3.0721 0.3279 2.8213
C -1.3941 -2.3033 -2.3954
S -0.1351 2.6938 2.4929
N -2.9992 -1.8570 -4.2509
F -3.1374 -0.7223 -2.3774
C -1.0746 3.1759 1.0231
H 0.0724 1.1848 -0.7365
H -2.7067 -3.2336 -0.8261
C -0.2208 3.7296 -0.1149
H 0.1957 -3.5127 -0.1206
C -0.6443 -2.8214 -0.0524

Structure: O/N=C(/F)[C@@]12S[C@H](S[C@@]34CCCCS[C@@H]3CSCC4)C[C@@H]1[C@@H]2F

26
C7H15N3O
H -3.0598 -0.7827 1.3335
N 1.9628 -0.5957 -0.4120
N 1.4047 -0.4302 -1.6930
H 2.6781 -1.3108 -0.3282
H 1.9021 0.4470 -3.5106
C -1.2426 1.6454 2.0598
C -2.7374 1.2926 2.2273
H -3.4692 2.0613 1.9959
H -2.9409 0.8913 3.2182
C 1.0423 -1.7193 -2.2678
H -2.7096 0.5263 0.1832
H 2.5828 1.2396 -2.0760
H -0.2377 0.3749 -0.4420
H 0.3230 -2.2098 -1.6162
O 1.4739 -1.0809 1.7512
C -2.5346 0.1596 1.1960
H -1.1002 2.3690 1.2566
H -0.6726 1.9533 2.9326
H 0.5867 -1.5617 -3.2432
C 1.1080 -0.6078 0.6900
N -0.1025 -0.0375 0.4665
H 3.2863 -0.2795 -2.6699
H 1.9186 -2.3709 -2.3890
C -1.0330 0.2094 1.5279
H -0.7821 -0.4655 2.3430
C 2.3529 0.2825 -2.5340

Structure: CN(C)NC(=O)NC1CCC1